# Conformers, calculated (gas phase, atoms numbered as in the SMILES, hydrogens last, machine-learned potential, ±0.1 kcal/mol)

## C=C[C@@H](CC)N/C=C/N

conformer: shape | relative energy (kcal/mol)
1: C1-C2-C3-C4 105°; C2-C3-C4-C5 -65°; C2-C3-N6-C7 78°; C3-N6-C7-C8 -9°; C7-C8-N9-H22 9° | 0.00
2: C1-C2-C3-C4 117°; C2-C3-C4-C5 -74°; C2-C3-N6-C7 158°; C3-N6-C7-C8 8°; C7-C8-N9-H22 -9° | 0.31
3: C1-C2-C3-C4 119°; C2-C3-C4-C5 -63°; C2-C3-N6-C7 60°; C3-N6-C7-C8 -131°; C7-C8-N9-H22 -134° | 0.35
4: C1-C2-C3-C4 -137°; C2-C3-C4-C5 65°; C2-C3-N6-C7 170°; C3-N6-C7-C8 -17°; C7-C8-N9-H22 -130° | 0.88
5: C1-C2-C3-C4 109°; C2-C3-C4-C5 -171°; C2-C3-N6-C7 65°; C3-N6-C7-C8 11°; C7-C8-N9-H22 -133° | 1.01

## C=C[C@@H](CC)N/C=C/P(C)C

1: C1-C2-C3-C4 110°; C2-C3-C4-C5 -64°; C2-C3-N6-C7 80°; C3-N6-C7-C8 -12°; C7-C8-P9-C10 -132° | 0.00
2: C1-C2-C3-C4 116°; C2-C3-C4-C5 -74°; C2-C3-N6-C7 156°; C3-N6-C7-C8 11°; C7-C8-P9-C10 -129° | 0.19
3: C1-C2-C3-C4 -137°; C2-C3-C4-C5 66°; C2-C3-N6-C7 169°; C3-N6-C7-C8 150°; C7-C8-P9-C10 132° | 0.94
4: C1-C2-C3-C4 122°; C2-C3-C4-C5 -62°; C2-C3-N6-C7 65°; C3-N6-C7-C8 -155°; C7-C8-P9-C10 -132° | 0.96

## C=C[C@@H](CC)N/C=C\P(C)C

1: C1-C2-C3-C4 -115°; C2-C3-C4-C5 -57°; C2-C3-N6-C7 72°; C3-N6-C7-C8 -152°; C7-C8-P9-C10 -120° | 0.00
2: C1-C2-C3-C4 120°; C2-C3-C4-C5 -174°; C2-C3-N6-C7 68°; C3-N6-C7-C8 -152°; C7-C8-P9-C10 -121° | 0.04
3: C1-C2-C3-C4 2°; C2-C3-C4-C5 -179°; C2-C3-N6-C7 -66°; C3-N6-C7-C8 -147°; C7-C8-P9-C10 -121° | 0.14
4: C1-C2-C3-C4 110°; C2-C3-C4-C5 58°; C2-C3-N6-C7 60°; C3-N6-C7-C8 151°; C7-C8-P9-C10 119° | 0.66
5: C1-C2-C3-C4 -1°; C2-C3-C4-C5 -174°; C2-C3-N6-C7 -56°; C3-N6-C7-C8 158°; C7-C8-P9-C10 -138° | 1.71

## C=C[C@@H](CC)N/C=C/[Si](C)(C)C

1: C1-C2-C3-C4 -118°; C2-C3-C4-C5 -168°; C2-C3-N6-C7 86°; C3-N6-C7-C8 -15°; C7-C8-Si9-C10 121° | 0.00
2: C1-C2-C3-C4 -138°; C2-C3-C4-C5 63°; C2-C3-N6-C7 164°; C3-N6-C7-C8 -12°; C7-C8-Si9-C10 125° | 0.57
3: C1-C2-C3-C4 116°; C2-C3-C4-C5 -65°; C2-C3-N6-C7 64°; C3-N6-C7-C8 155°; C7-C8-Si9-C10 4° | 0.66
4: C1-C2-C3-C4 -9°; C2-C3-C4-C5 -74°; C2-C3-N6-C7 162°; C3-N6-C7-C8 -11°; C7-C8-Si9-C10 -122° | 0.83
5: C1-C2-C3-C4 -132°; C2-C3-C4-C5 -175°; C2-C3-N6-C7 144°; C3-N6-C7-C8 158°; C7-C8-Si9-C10 122° | 1.03

## C=C[C@@H](CC)N/C=C\[Si](C)(C)C

1: C1-C2-C3-C4 -135°; C2-C3-C4-C5 66°; C2-C3-N6-C7 168°; C3-N6-C7-C8 157°; C7-C8-Si9-C10 -178° | 0.00
2: C1-C2-C3-C4 114°; C2-C3-C4-C5 -178°; C2-C3-N6-C7 63°; C3-N6-C7-C8 152°; C7-C8-Si9-C10 59° | 0.22
3: C1-C2-C3-C4 121°; C2-C3-C4-C5 -62°; C2-C3-N6-C7 64°; C3-N6-C7-C8 -154°; C7-C8-Si9-C10 -60° | 0.25
4: C1-C2-C3-C4 119°; C2-C3-C4-C5 -174°; C2-C3-N6-C7 68°; C3-N6-C7-C8 -155°; C7-C8-Si9-C10 36° | 0.28
5: C1-C2-C3-C4 -12°; C2-C3-C4-C5 -71°; C2-C3-N6-C7 163°; C3-N6-C7-C8 149°; C7-C8-Si9-C10 -177° | 1.04

## C=C[C@@H](CC)N/C=C\c1ccc(OC)cc1

1: C1-C2-C3-C4 -122°; C2-C3-C4-C5 -170°; C2-C3-N6-C7 74°; C3-N6-C7-C8 -153°; C7-C8-C9-C10 147° | 0.00
2: C1-C2-C3-C4 115°; C2-C3-C4-C5 -176°; C2-C3-N6-C7 66°; C3-N6-C7-C8 153°; C7-C8-C9-C10 33° | 0.68
3: C1-C2-C3-C4 120°; C2-C3-C4-C5 -173°; C2-C3-N6-C7 65°; C3-N6-C7-C8 -153°; C7-C8-C9-C10 147° | 0.88
4: C1-C2-C3-C4 110°; C2-C3-C4-C5 59°; C2-C3-N6-C7 66°; C3-N6-C7-C8 154°; C7-C8-C9-C10 32° | 1.26
5: C1-C2-C3-C4 -13°; C2-C3-C4-C5 -71°; C2-C3-N6-C7 165°; C3-N6-C7-C8 151°; C7-C8-C9-C10 35° | 1.69